Geometry, computed (gas phase, Å, at the energy minimum)

37
C12H18N4O2S
C -0.92 -1.08 -0.11
H -0.79 -2.84 -3.09
C 1.20 1.16 -0.47
C 2.00 2.18 -0.18
H 0.13 -1.32 0.03
C -1.33 -1.37 -1.55
N 2.72 -0.42 3.14
H 1.62 0.19 -0.71
N 2.19 -1.66 3.16
H -2.39 -1.62 -1.63
H -3.11 0.19 0.70
H 1.61 3.17 0.04
H -1.42 -0.35 -3.46
C -0.82 -0.31 -2.54
H -0.54 2.34 -0.32
H 0.23 -3.01 -1.64
H 3.08 2.06 -0.14
H -1.68 1.61 -2.24
N -2.53 0.73 0.06
C -0.33 -2.31 -2.26
C -0.29 1.32 -0.62
H 2.12 1.57 2.69
C -1.14 0.38 0.24
C -0.70 1.14 -2.10
H 0.82 -1.14 -3.60
H 3.68 -0.30 3.42
S -0.82 0.62 2.04
O -1.86 -0.13 2.70
H 0.01 1.66 -2.73
C 0.93 -1.48 2.77
C 0.68 -0.12 2.49
H -1.49 -1.71 0.58
H -2.68 1.71 0.29
O -0.71 2.04 2.27
H 0.26 -2.31 2.71
N 0.43 -1.10 -2.67
C 1.86 0.53 2.75
SMILES: C=C[C@H]1C[C@H]2NC[C@H]2C[C@@]1(N)S(=O)(=O)c1cn[nH]c1

37
C12H18N4O2S
H 1.90 -2.89 -1.75
H 1.77 -1.32 0.86
C -0.13 0.39 0.18
H -4.78 -2.77 0.27
H 0.62 1.43 -1.54
O -2.13 2.18 0.33
H 1.47 4.38 1.24
N 3.39 -1.54 -0.94
C 0.77 2.78 0.08
C 2.36 0.87 -0.42
H 1.91 -0.46 -2.02
C -2.90 -0.24 0.26
N -4.28 -1.36 1.65
H 2.55 2.88 1.23
C -3.48 -0.32 1.55
N -0.01 0.44 1.61
H -0.67 -0.17 2.07
C 2.32 -0.51 -1.01
O -1.87 0.90 -1.80
H -0.65 -1.70 0.32
H -3.27 -1.64 -1.44
C 1.46 -1.43 -0.17
C 1.65 3.37 0.89
C 0.90 1.38 -0.48
C 2.30 -2.56 -0.79
H -0.12 1.39 1.96
S -1.81 0.96 -0.36
H 2.55 -3.42 -0.17
H 2.72 0.82 0.61
H 2.98 1.58 -0.97
N -4.22 -1.95 0.44
C -0.00 -1.08 -0.30
H -3.35 0.36 2.37
H -0.12 3.33 -0.21
C -3.41 -1.32 -0.43
H -0.34 -1.16 -1.33
H 3.93 -1.63 -1.78
SMILES: C=C[C@H]1C[C@H]2NC[C@@H]2C[C@]1(N)S(=O)(=O)c1cn[nH]c1